Computed enthalpies of homolysis (gas phase, 298.15 K, from a machine-learned potential, ±0.6 kcal/mol)

**CC(=O)OC1CN(c2ccccc2)CCO1**

bond,radicals formed,enthalpy of homolysis (kcal/mol)
C-H,CC(=O)OC1CN(c2cc[c]cc2)CCO1 + [H],113.6
C-H,CC(=O)OC1CN(c2c[c]ccc2)CCO1 + [H],112.3
C-H,CC(=O)OC1CN(c2[c]cccc2)CCO1 + [H],111.8
C-H,CC(=O)O[C]1CN(c2ccccc2)CCO1 + [H],99.2
C-H,[CH2]C(=O)OC1CN(c2ccccc2)CCO1 + [H],98.6
C-O,C[C]=O + [O]C1CN(c2ccccc2)CCO1,98.3
C-H,CC(=O)OC1CN(c2ccccc2)C[CH]O1 + [H],97.5
C-N,CC(=O)OC1C[N]CCO1 + [c]1ccccc1,95.9
C-C,[CH3] + O=[C]OC1CN(c2ccccc2)CCO1,94.3
C-H,CC(=O)OC1CN(c2ccccc2)[CH]CO1 + [H],92.3
C-O,CC([O])=O + [CH]1CN(c2ccccc2)CCO1,91.4
C-H,CC(=O)OC1[CH]N(c2ccccc2)CCO1 + [H],89.8

**CC(=O)ON1CCOC(C#N)C1**

bond,radicals formed,enthalpy of homolysis (kcal/mol)
C-C,CC(=O)ON1C[CH]OCC1 + [C]#N,113.4
C-H,CC(=O)ON1C[CH]OC(C#N)C1 + [H],99.1
C-H,[CH2]C(=O)ON1CCOC(C#N)C1 + [H],98.4
C-H,CC(=O)ON1[CH]COC(C#N)C1 + [H],96.7
C-H,CC(=O)ON1[CH]C(C#N)OCC1 + [H],95.9
C-C,[CH3] + N#CC1CN(O[C]=O)CCO1,92.7
C-H,CC(=O)ON1CCO[C](C#N)C1 + [H],88.6
C-O,C[C]=O + N#CC1CN([O])CCO1,67.3
N-O,CC([O])=O + N#CC1C[N]CCO1,54.0